**Isomers (calculated, isolated molecules, 298.15 K, machine-learned potential, ±0.9 kJ/mol)**

**C12H14OS**

isomer	ΔH relative to the lowest isomer listed (kJ/mol)
C=CCS/C=C\c1ccc(OC)cc1	1.8
C=CCS/C=C/c1ccc(OC)cc1	0.0

**C7H7FO3**

isomer	ΔH relative to the lowest isomer listed (kJ/mol)
C=C/C=C(/CF)C(=O)C(=O)O	4.6
C=C/C=C(\CF)C(=O)C(=O)O	0.0

**C5H6N2O2**

isomer	ΔH relative to the lowest isomer listed (kJ/mol)
C/C(=C\[N+](=O)[O-])CC#N	3.0
C/C(=C/[N+](=O)[O-])CC#N	0.0